Bond strengths, computed (gas phase, 298.15 K, some bonds left out, machine-learned potential, ±2 kJ/mol)

CC(=O)ON1CCOC(Br)C1:

bond: radicals formed | bond dissociation enthalpy (kJ/mol)
C-H: CC(=O)ON1C[CH]OC(Br)C1 + [H] | 415.8
C-H: [CH2]C(=O)ON1CCOC(Br)C1 + [H] | 411.9
C-H: CC(=O)ON1CCO[C](Br)C1 + [H] | 408.4
C-H: CC(=O)ON1[CH]COC(Br)C1 + [H] | 406.0
C-C: [CH3] + O=[C]ON1CCOC(Br)C1 | 386.9
C-Br: CC(=O)ON1C[CH]OCC1 + [Br] | 289.3
C-O: C[C]=O + [O]N1CCOC(Br)C1 | 280.1
N-O: CC([O])=O + BrC1C[N]CCO1 | 225.2

CC(CCCc1ccccc1)OS(C)(=O)=O:

C-H: CC(CCCc1cc[c]cc1)OS(C)(=O)=O + [H] | 471.7
C-H: CC(CCCc1c[c]ccc1)OS(C)(=O)=O + [H] | 470.1
C-H: CC(CCCc1[c]cccc1)OS(C)(=O)=O + [H] | 469.9
C-H: [CH2]S(=O)(=O)OC(C)CCCc1ccccc1 + [H] | 441.7
C-C: [CH2]CCC(C)OS(C)(=O)=O + [c]1ccccc1 | 433.6
C-H: [CH2]C(CCCc1ccccc1)OS(C)(=O)=O + [H] | 431.6
C-H: CC(C[CH]Cc1ccccc1)OS(C)(=O)=O + [H] | 415.1
C-H: CC([CH]CCc1ccccc1)OS(C)(=O)=O + [H] | 415.0
C-H: C[C](CCCc1ccccc1)OS(C)(=O)=O + [H] | 409.9
C-C: [CH2]C(C)OS(C)(=O)=O + [CH2]Cc1ccccc1 | 388.1
C-C: [CH3] + CS(=O)(=O)O[CH]CCCc1ccccc1 | 384.4
C-C: C[CH]OS(C)(=O)=O + [CH2]CCc1ccccc1 | 381.5
C-O: C[CH]CCCc1ccccc1 + CS([O])(=O)=O | 380.9
C-H: CC(CC[CH]c1ccccc1)OS(C)(=O)=O + [H] | 373.3
O-S: CC([O])CCCc1ccccc1 + C[S](=O)=O | 352.2
C-C: [CH2]CC(C)OS(C)(=O)=O + [CH2]c1ccccc1 | 328.8
C-S: CC(CCCc1ccccc1)O[S](=O)=O + [CH3] | 326.9

O=CC1CCCC(Cl)C1:

C-H: O=CC1C[CH]CC(Cl)C1 + [H] | 416.8
C-H: O=CC1[CH]CCC(Cl)C1 + [H] | 416.5
C-H: O=CC1[CH]C(Cl)CCC1 + [H] | 414.6
C-H: O=CC1CC[CH]C(Cl)C1 + [H] | 411.2
C-H: O=CC1CCC[C](Cl)C1 + [H] | 406.1
C-H: O=[C]C1CCCC(Cl)C1 + [H] | 374.6
C-H: O=C[C]1CCCC(Cl)C1 + [H] | 366.2
C-Cl: O=CC1C[CH]CCC1 + [Cl] | 359.6
C-C: [CH]=O + ClC1C[CH]CCC1 | 345.2

C=CCC(C(=O)NCC1CC1)[N+](=O)[O-]:

C-H: [CH]=CCC(C(=O)NCC1CC1)[N+](=O)[O-] + [H] | 469.0
N-H: C=CCC(C(=O)[N]CC1CC1)[N+](=O)[O-] + [H] | 465.9
C-H: C=CCC(C(=O)NCC1[CH]C1)[N+](=O)[O-] + [H] | 457.2
C-H: C=[C]CC(C(=O)NCC1CC1)[N+](=O)[O-] + [H] | 455.4
C-H: C=CCC(C(=O)NC[C]1CC1)[N+](=O)[O-] + [H] | 449.1
C-C: [CH]=C + [CH2]C(C(=O)NCC1CC1)[N+](=O)[O-] | 427.9
C-N: C=CCC([C]=O)[N+](=O)[O-] + [NH]CC1CC1 | 421.1
C-N: C=CCC(C([NH])=O)[N+](=O)[O-] + [CH2]C1CC1 | 410.4
C-H: C=CC[C](C(=O)NCC1CC1)[N+](=O)[O-] + [H] | 389.7
C-H: C=CCC(C(=O)N[CH]C1CC1)[N+](=O)[O-] + [H] | 389.7
C-C: [CH2]NC(=O)C(CC=C)[N+](=O)[O-] + [CH]1CC1 | 388.4
C-H: C=C[CH]C(C(=O)NCC1CC1)[N+](=O)[O-] + [H] | 367.0
C-C: C=CC[CH][N+](=O)[O-] + O=[C]NCC1CC1 | 349.3
C-C: [CH2]C=C + O=C([CH][N+](=O)[O-])NCC1CC1 | 303.9

FC(F)(F)c1ccc(C=S)cc1:

C-H: FC(F)(F)c1c[c]c(C=S)cc1 + [H] | 480.2
C-F: [F] + F[C](F)c1ccc(C=S)cc1 | 479.9
C-H: FC(F)(F)c1[c]cc(C=S)cc1 + [H] | 477.6
C-C: F[C](F)F + S=Cc1cc[c]cc1 | 458.7
C-C: FC(F)(F)c1cc[c]cc1 + [CH]=S | 424.4
C-H: FC(F)(F)c1ccc([C]=S)cc1 + [H] | 387.2

COCNC(=O)C(N)N:

N-H: COC[N]C(=O)C(N)N + [H] | 467.5
N-H: COCNC(=O)C([NH])N + [H] | 421.8
C-N: COC[NH] + NC(N)[C]=O | 420.4
C-N: [CH2]OC + [NH]C(=O)C(N)N | 417.3
C-H: [CH2]OCNC(=O)C(N)N + [H] | 405.1
C-H: CO[CH]NC(=O)C(N)N + [H] | 401.1
C-O: [CH3] + NC(N)C(=O)NC[O] | 354.0
C-C: COCN[C]=O + N[CH]N | 348.9
C-O: C[O] + [CH2]NC(=O)C(N)N | 343.5
C-H: COCNC(=O)[C](N)N + [H] | 341.7
C-N: COCNC(=O)[CH]N + [NH2] | 337.1

CC(C)(C)C(O)C(=O)OCBr:

O-H: CC(C)(C)C([O])C(=O)OCBr + [H] | 455.7
C-H: [CH2]C(C)(C)C(O)C(=O)OCBr + [H] | 428.6
C-H: CC(C)(C)C(O)C(=O)O[CH]Br + [H] | 419.2
C-O: CC(C)(C)C(O)[C]=O + [O]CBr | 404.3
C-O: CC(C)(C)[CH]C(=O)OCBr + [OH] | 384.7
C-C: CC(C)(C)[CH]O + O=[C]OCBr | 382.3
C-C: [CH3] + C[C](C)C(O)C(=O)OCBr | 362.2
C-H: CC(C)(C)[C](O)C(=O)OCBr + [H] | 355.1
C-C: C[C](C)C + O=C([CH]O)OCBr | 303.0
C-Br: [CH2]OC(=O)C(O)C(C)(C)C + [Br] | 286.7

CC(=O)NC(C)COC(C)=O:

N-H: CC(=O)[N]C(C)COC(C)=O + [H] | 453.8
C-H: CC(=O)NC(C)[CH]OC(C)=O + [H] | 420.9
C-O: CC(=O)NC(C)C[O] + C[C]=O | 419.9
C-H: [CH2]C(=O)OCC(C)NC(C)=O + [H] | 412.5
C-H: [CH2]C(=O)NC(C)COC(C)=O + [H] | 411.8
C-N: C[C]=O + CC(=O)OCC(C)[NH] | 411.0
C-N: CC([NH])=O + C[CH]COC(C)=O | 409.0
C-C: CC(=O)NC(C)CO[C]=O + [CH3] | 396.4
C-H: C[C](COC(C)=O)NC(C)=O + [H] | 387.7
C-O: [CH2]C(C)NC(C)=O + CC([O])=O | 381.3
C-C: [CH3] + CC(=O)OCC(C)N[C]=O | 370.8
C-C: C[CH]NC(C)=O + [CH2]OC(C)=O | 356.0
C-C: CC(=O)N[CH]COC(C)=O + [CH3] | 342.7